Calculated isomers (gas phase, 298.15 K, machine-learned potential, ±0.2 kcal/mol):

C6H12BrNO:

isomer: enthalpy above the lowest of these (kcal/mol)
CO[C@@H]1CCC[C@H](Br)N1: 0.0
CO[C@@H]1CCC[C@@H](Br)N1: 3.3

C6H12FNO2S:

CS(=O)(=O)[C@@H]1CCCN[C@@H]1F: 0.0
CS(=O)(=O)[C@@H]1CCCN[C@H]1F: 0.0